Calculated positions (Å), relaxed molecules. Atoms in the order of the SMILES, hydrogens last

atom x y z
O1 -0.120 3.242 -3.774
B2 -0.128 1.939 -4.184
O3 -0.081 1.695 -5.523
C4 -0.196 0.715 -3.212
C5 -0.454 -0.563 -3.716
C6 -0.528 -1.661 -2.865
C7 -0.338 -1.504 -1.500
C8 -0.073 -0.241 -0.960
C9 0.149 -0.017 0.470
C10 -0.105 -0.893 1.455
C11 0.140 -0.654 2.877
C12 -0.444 -1.487 3.832
C13 -0.208 -1.256 5.182
N14 0.565 -0.272 5.643
C15 1.132 0.518 4.726
C16 0.958 0.373 3.358
C17 -0.005 0.847 -1.834
H18 -0.214 3.349 -2.828
H19 -0.068 2.509 -6.031
H20 -0.590 -0.691 -4.780
H21 -0.722 -2.646 -3.268
H22 -0.375 -2.371 -0.855
H23 0.537 0.961 0.729
H24 -0.552 -1.852 1.217
H25 -1.081 -2.306 3.528
H26 -0.661 -1.895 5.928
H27 1.769 1.305 5.109
H28 1.475 1.039 2.683
H29 0.219 1.819 -1.404

Bonds of each atom but hydrogen, with their lengths:
O1: B2 1.366, H18 0.957
B2: O1 1.366, O3 1.362, C4 1.564
O3: B2 1.362, H19 0.960
C4: B2 1.564, C5 1.398, C17 1.397
C5: C4 1.398, C6 1.391, H20 1.080
C6: C5 1.391, C7 1.387, H21 1.082
C7: C6 1.387, C8 1.399, H22 1.081
C8: C7 1.399, C9 1.464, C17 1.397
C9: C8 1.464, C10 1.342, H23 1.084
C10: C9 1.342, C11 1.463, H24 1.084
C11: C10 1.463, C12 1.395, C16 1.398
C12: C11 1.395, C13 1.390, H25 1.081
C13: C12 1.390, N14 1.334, H26 1.082
N14: C13 1.334, C15 1.337
C15: N14 1.337, C16 1.387, H27 1.083
C16: C11 1.398, C15 1.387, H28 1.080
C17: C4 1.397, C8 1.397, H29 1.086

Double bond: C9=C10
Aromatic bonds: C4:C5, C4:C17, C5:C6, C6:C7, C7:C8, C8:C17, C11:C12, C11:C16, C12:C13, C13:N14, N14:C15, C15:C16

C9=C10 E: C8 and C11 on opposite sides

SMILES: OB(O)c1cccc(/C=C/c2ccncc2)c1

atom x y z
O1 1.460 1.977 -0.879
C2 1.037 0.896 -0.510
C3 -0.327 0.400 -0.948
C4 -1.205 0.185 0.257
O5 -0.994 0.652 1.343
C6 -2.449 -0.697 0.024
F7 -3.135 -0.247 -1.031
F8 -3.248 -0.713 1.072
F9 -2.067 -1.949 -0.243
B10 1.952 -0.006 0.455
O11 3.106 0.512 0.920
O12 1.538 -1.263 0.732
H13 -0.229 -0.542 -1.491
H14 -0.799 1.130 -1.607
H15 3.226 1.407 0.587
H16 2.133 -1.739 1.317

Bonds of each atom but hydrogen, with their lengths:
O1: C2 1.218
C2: O1 1.218, C3 1.516, B10 1.607
C3: C2 1.516, C4 1.506, H13 1.092, H14 1.091
C4: C3 1.506, O5 1.201, C6 1.543
O5: C4 1.201
C6: C4 1.543, F7 1.336, F8 1.318, F9 1.336
F7: C6 1.336
F8: C6 1.318
F9: C6 1.336
B10: C2 1.607, O11 1.348, O12 1.352
O11: B10 1.348, H15 0.962
O12: B10 1.352, H16 0.961

Double bonds: O1=C2, C4=O5

SMILES: O=C(CC(=O)C(F)(F)F)B(O)O

atom x y z
C1 3.044 3.263 0.882
C2 2.379 2.590 -0.053
C3 0.940 2.153 0.032
C4 0.290 2.647 1.249
N5 -0.230 3.006 2.218
C6 0.825 0.622 -0.045
C7 -0.624 0.114 -0.028
C8 -1.403 0.644 -1.199
C9 -2.392 1.530 -1.096
C10 -0.654 -1.397 0.017
C11 -0.092 -2.163 -1.007
C12 -0.118 -3.551 -0.966
C13 -0.716 -4.168 0.118
F14 -0.744 -5.510 0.167
C15 -1.286 -3.448 1.151
C16 -1.249 -2.058 1.089
H17 2.570 3.573 1.803
H18 4.082 3.522 0.739
H19 2.880 2.291 -0.966
H20 0.389 2.578 -0.810
H21 1.322 0.298 -0.962
H22 1.372 0.182 0.791
H23 -1.098 0.485 0.884
H24 -1.118 0.270 -2.179
H25 -2.923 1.886 -1.965
H26 -2.695 1.918 -0.131
H27 0.374 -1.676 -1.853
H28 0.316 -4.151 -1.751
H29 -1.745 -3.968 1.979
H30 -1.692 -1.482 1.890

Bonds of each atom but hydrogen, with their lengths:
C1: C2 1.330, H17 1.081, H18 1.079
C2: C1 1.330, C3 1.506, H19 1.083
C3: C2 1.506, C4 1.465, C6 1.537, H20 1.092
C4: C3 1.465, N5 1.157
N5: C4 1.157
C6: C3 1.537, C7 1.536, H21 1.092, H22 1.092
C7: C6 1.536, C8 1.503, C10 1.512, H23 1.093
C8: C7 1.503, C9 1.332, H24 1.087
C9: C8 1.332, H25 1.079, H26 1.083
C10: C7 1.512, C11 1.397, C16 1.393
C11: C10 1.397, C12 1.389, H27 1.082
C12: C11 1.389, C13 1.383, H28 1.079
C13: C12 1.383, F14 1.343, C15 1.382
F14: C13 1.343
C15: C13 1.382, C16 1.392, H29 1.080
C16: C10 1.393, C15 1.392, H30 1.081

Double bonds: C1=C2, C8=C9
Triple bond: C4#N5
Aromatic bonds: C10:C11, C10:C16, C11:C12, C12:C13, C13:C15, C15:C16

C3 [C@H]: H20, C4, C6 anticlockwise seen from C2
C7 [C@@H]: H23, C8, C10 clockwise seen from C6

SMILES: C=C[C@H](C#N)C[C@@H](C=C)c1ccc(F)cc1